**Calculated geometry (gas phase, Å, at the energy minimum)**

44
C11H20ClN7O3S2
N 0.0834 -3.1092 1.0319
S -1.4229 -1.9567 -1.9608
N 1.1727 4.7909 -0.5945
H 4.1561 1.4934 -1.2247
O -2.3252 -0.8878 -2.2526
Cl 1.9071 2.5673 -2.6382
N 2.5377 -0.8451 -1.4738
H 2.9542 3.8535 -0.2994
H -2.0339 0.8958 -0.2153
C 1.5651 2.5044 -0.8086
C -2.4555 -1.7450 0.6233
H 0.2417 -1.7409 2.5978
N 1.9634 3.6896 -0.1645
H -3.1829 1.4271 2.4264
O -1.1821 -3.0128 -2.9006
H -2.7878 -3.3036 -0.8208
H -3.1306 -2.3026 1.2802
C -1.0058 0.0980 1.4869
H -1.1470 -2.8537 2.6668
N -3.2484 1.0945 1.4731
O 0.0122 0.4527 2.0678
H 1.5101 5.1411 -1.4858
H 0.7929 -2.6096 0.5130
C -0.9003 -3.7080 0.1471
N 0.3852 -0.1490 -1.0186
H -3.0339 -0.9490 0.1719
H 1.8684 1.2085 0.7995
H 1.2638 5.5190 0.0987
C 0.1788 -1.2620 -1.6601
S 1.6229 -2.0261 -2.1531
C -1.9403 -2.7294 -0.4306
N -1.3692 -1.2141 1.4170
H 0.4853 2.4215 -0.7659
C -1.9264 1.1217 0.8458
H -0.3971 -4.2446 -0.6557
H -1.4034 2.0753 0.9362
H 4.1028 2.1587 0.4229
C 1.7389 0.0537 -0.9343
C 3.7669 1.3461 -0.2189
H -3.8675 1.7296 0.9877
C 2.2488 1.2716 -0.2255
H -1.4597 -4.4472 0.7259
C -0.5229 -2.2384 2.0127
H 4.1845 0.4206 0.1698
SMILES: C[C@H](c1nsc(S(=O)(=O)[C@H]2CNCN(C(=O)CN)C2)n1)[C@H](Cl)NN

30
C12H16N2
C -1.9299 3.4623 -0.0352
C 1.2474 -2.6502 0.2804
C 0.5943 3.2876 -0.4601
H 1.0554 -4.5778 -0.6880
H 0.8578 4.3139 -0.6530
H 1.5727 -2.5635 2.4267
H 1.5511 -4.2024 1.7610
C -0.6209 2.7479 -0.1418
H -2.4194 3.4512 -2.0106
C 1.0977 -3.2130 1.6926
C -1.2314 0.2533 0.3442
C 0.9636 1.0896 -0.2217
C 0.6880 -1.2493 0.1807
H 2.5238 2.4380 -0.7063
H -0.4629 -3.6922 -0.5506
H -2.2853 0.4020 0.5419
H 2.5730 -0.3556 -0.3278
N 1.5517 2.2956 -0.5129
H -2.4317 3.1789 0.8912
H -3.0729 2.2271 -1.1904
H 0.0451 -3.3085 1.9613
H 2.3151 -2.5853 0.0551
N -2.8711 3.2179 -1.1347
H -1.7551 4.5366 0.0223
H -1.3225 -1.8471 0.6780
H 0.7284 -3.2049 -1.7550
C -0.6832 -1.0124 0.4223
C -0.4028 1.3351 0.0156
C 1.5189 -0.1886 -0.1431
C 0.6052 -3.5861 -0.7420
SMILES: CC(C)c1ccc2c(CN)c[nH]c2c1

35
C10H17F3N2O2S
H 1.9063 -2.9702 -1.7419
H -1.3862 -1.7988 -2.8026
H 1.3878 -0.0694 -2.4157
F -2.0129 2.2992 4.4681
H 2.7897 -1.0414 -2.7824
H -1.5683 -1.2384 1.5045
F -3.6628 1.5472 3.3282
C 2.0414 -0.8442 -2.0136
C 1.2313 -2.1246 -1.8888
F -3.3280 3.6727 3.4572
N 0.5177 -2.3897 -3.1194
C -0.0160 1.5899 1.2767
H 1.6694 1.5032 -0.7193
C -1.6823 -0.6035 0.6153
H -2.4254 -1.0575 -0.0345
H -0.7660 -1.4232 -4.2776
H -1.2398 0.6624 2.8035
H 2.5856 1.2053 0.7400
N -0.5589 -1.4684 -3.2906
H 0.9247 -0.3179 1.5929
C 2.7132 -0.3591 -0.7271
H 0.6318 2.0801 2.0044
H -0.1985 2.2912 0.4595
H 0.1665 -3.3400 -3.0932
O -2.2019 0.6596 0.9935
H -0.5034 -0.0031 -1.0726
C -0.3418 -0.4794 -0.1045
C -1.3494 1.2867 1.9077
C 0.6538 0.3185 0.7425
C 1.9298 0.7270 0.0080
O -1.9607 2.5175 2.2561
H 3.6820 0.0680 -0.9896
C -2.7325 2.4993 3.3545
H 2.9164 -1.2013 -0.0615
S 0.1877 -2.1977 -0.3773
SMILES: NN[C@H]1CCC[C@H]2C[C@@H](OC(F)(F)F)OC[C@@H]2S1

26
C12H12O2
C 1.1179 -1.0817 1.3015
H 1.2908 0.7272 -2.0964
H 3.7838 -2.4528 1.0726
H -3.5146 0.2066 -1.1962
C 2.0242 -0.9045 -0.9062
C 1.9782 -1.5698 0.3193
H 3.1206 -3.2663 -0.3398
C -0.5222 1.8756 -0.4465
C -1.7557 1.3863 -1.2022
H -3.7415 1.3538 2.8721
C -2.6533 0.3502 -0.5473
H -0.3920 2.9438 -2.0215
C 2.8569 -2.7589 0.5862
C 1.2351 0.2131 -1.1469
O -1.9801 1.7974 -2.3176
H -2.0959 -0.5884 -0.5004
C -3.4252 1.0657 1.9003
O 0.1217 2.8596 -1.2062
H -0.8650 2.2951 0.5042
H 2.6867 -1.2666 -1.6819
C 0.3792 0.6928 -0.1590
H 1.0685 -1.5793 2.2616
C 0.3286 0.0391 1.0686
H -0.3330 0.4040 1.8439
H 2.3614 -3.4738 1.2407
C -3.0750 0.7316 0.7973
SMILES: C#CCC(=O)[C@H](O)c1ccc(C)cc1